**Tautomeric equilibria (calculated, isolated molecules, 298.15 K, ±0.5 kcal/mol)**

| tautomer A | tautomer B | ΔH (A to B) (kcal/mol) | ΔG (A to B) (kcal/mol) |
| --- | --- | --- | --- |
| CS(=O)(=O)c1ncc(S)cn1 | CS(=O)(=O)C1=NCC(=S)C=N1 | 26.0 | 26.3 |